# Deprotonation enthalpies, calculated (gas phase, 298.15 K, from a machine-learned potential, ±0.6 kcal/mol)

## CC(C)(C)C(N)C(=O)OCS(C)(=O)=O

| ion formed | atom | deprotonation enthalpy (kcal/mol) |
| --- | --- | --- |
| CC(C)(C)[C-](N)C(=O)OCS(C)(=O)=O | C | 353.0 |
| [CH2-]S(=O)(=O)COC(=O)C(N)C(C)(C)C | C | 356.9 |
| CC(C)(C)C(N)C(=O)O[CH-]S(C)(=O)=O | C | 359.9 |
| CC(C)(C)C([NH-])C(=O)OCS(C)(=O)=O | N | 368.2 |

## CC(C)(C)C(N)C(=O)OC[N+](=O)[O-]

| ion formed | atom | deprotonation enthalpy (kcal/mol) |
| --- | --- | --- |
| CC(C)(C)C(N)C(=O)O[CH-][N+](=O)[O-] | C | 349.9 |
| CC(C)(C)[C-](N)C(=O)OC[N+](=O)[O-] | C | 357.5 |
| CC(C)(C)C([NH-])C(=O)OC[N+](=O)[O-] | N | 374.0 |

## CC(C)(C)C(N)C(=O)OCc1ccccc1

| ion formed | atom | deprotonation enthalpy (kcal/mol) |
| --- | --- | --- |
| CC(C)(C)[C-](N)C(=O)OCc1ccccc1 | C | 369.1 |
| CC(C)(C)C([NH-])C(=O)OCc1ccccc1 | N | 381.8 |

## CC(C)(C)COC(=O)C(N)Br

| ion formed | atom | deprotonation enthalpy (kcal/mol) |
| --- | --- | --- |
| CC(C)(C)COC(=O)[C-](N)Br | C | 365.9 |

## CC(C)(C)COC(=O)C(N)C#N

| ion formed | atom | deprotonation enthalpy (kcal/mol) |
| --- | --- | --- |
| CC(C)(C)COC(=O)[C-](N)C#N | C | 339.7 |
| CC(C)(C)COC(=O)C([NH-])C#N | N | 368.1 |

## CC(C)(C)COC(=O)C(N)C(=O)O

| ion formed | atom | deprotonation enthalpy (kcal/mol) |
| --- | --- | --- |
| CC(C)(C)COC(=O)C(N)C(=O)[O-] | O | 331.2 |
| CC(C)(C)COC(=O)[C-](N)C(=O)O | C | 342.1 |

## CC(C)(C)COC(=O)C(N)C(F)(F)F

| ion formed | atom | deprotonation enthalpy (kcal/mol) |
| --- | --- | --- |
| CC(C)(C)COC(=O)[C-](N)C(F)(F)F | C | 353.4 |
| CC(C)(C)COC(=O)C([NH-])C(F)(F)F | N | 372.7 |

## CC(C)(C)COC(=O)C(N)CO

| ion formed | atom | deprotonation enthalpy (kcal/mol) |
| --- | --- | --- |
| CC(C)(C)COC(=O)[C-](N)CO | C | 364.4 |
| CC(C)(C)COC(=O)C(N)C[O-] | O | 365.2 |
| CC(C)(C)COC(=O)C([NH-])CO | N | 376.0 |